Bonds broken and formed, computed (gas phase, 298.15 K, bond dissociation enthalpies in kJ/mol, machine-learned potential, ±2 kJ/mol):

OB(O)c1ncno1 + chloromethane, CCl → methane, C + OB(O)c1nc(Cl)no1
Broken: H-C in OB(O)c1ncno1 499.0, C-Cl in chloromethane, CCl 349.7
Formed: H-C in methane, C 438.0, C-Cl in OB(O)c1nc(Cl)no1 393.3
ΔH = 848.7 - 831.3 = 17.4 kJ/mol